Bond lengths and angles (computed, gas phase, atoms numbered as in the SMILES, hydrogens last)

CN(C)c1cc(CCCc2ccccc2)c2c(c1)CNCC2

{"bond": "C1-N2", "length_angstrom": 1.448}
{"bond": "N2-C3", "length_angstrom": 1.451}
{"bond": "N2-C4", "length_angstrom": 1.396}
{"bond": "C4:C5", "length_angstrom": 1.403}
{"bond": "C5:C6", "length_angstrom": 1.389}
{"bond": "C6-C7", "length_angstrom": 1.508}
{"bond": "C7-C8", "length_angstrom": 1.534}
{"bond": "C8-C9", "length_angstrom": 1.530}
{"bond": "C9-C10", "length_angstrom": 1.508}
{"bond": "C10:C11", "length_angstrom": 1.396}
{"bond": "C11:C12", "length_angstrom": 1.390}
{"bond": "C12:C13", "length_angstrom": 1.392}
{"bond": "C13:C14", "length_angstrom": 1.390}
{"bond": "C14:C15", "length_angstrom": 1.392}
{"bond": "C6:C16", "length_angstrom": 1.406}
{"bond": "C16:C17", "length_angstrom": 1.396}
{"bond": "C17:C18", "length_angstrom": 1.394}
{"bond": "C17-C19", "length_angstrom": 1.516}
{"bond": "C19-N20", "length_angstrom": 1.455}
{"bond": "N20-C21", "length_angstrom": 1.458}
{"bond": "C21-C22", "length_angstrom": 1.523}
{"bond": "C18:C4", "length_angstrom": 1.398}
{"bond": "C15:C10", "length_angstrom": 1.395}
{"bond": "C22-C16", "length_angstrom": 1.511}
{"bond": "C1-H23", "length_angstrom": 1.098}
{"bond": "C1-H24", "length_angstrom": 1.088}
{"bond": "C1-H25", "length_angstrom": 1.087}
{"bond": "C3-H26", "length_angstrom": 1.088}
{"bond": "C3-H27", "length_angstrom": 1.097}
{"bond": "C3-H28", "length_angstrom": 1.087}
{"bond": "C5-H29", "length_angstrom": 1.079}
{"bond": "C7-H30", "length_angstrom": 1.091}
{"bond": "C7-H31", "length_angstrom": 1.092}
{"bond": "C8-H32", "length_angstrom": 1.092}
{"bond": "C8-H33", "length_angstrom": 1.091}
{"bond": "C9-H34", "length_angstrom": 1.091}
{"bond": "C9-H35", "length_angstrom": 1.093}
{"bond": "C11-H36", "length_angstrom": 1.083}
{"bond": "C12-H37", "length_angstrom": 1.081}
{"bond": "C13-H38", "length_angstrom": 1.081}
{"bond": "C14-H39", "length_angstrom": 1.082}
{"bond": "C15-H40", "length_angstrom": 1.083}
{"bond": "C18-H41", "length_angstrom": 1.081}
{"bond": "C19-H42", "length_angstrom": 1.094}
{"bond": "C19-H43", "length_angstrom": 1.090}
{"bond": "N20-H44", "length_angstrom": 1.014}
{"bond": "C21-H45", "length_angstrom": 1.093}
{"bond": "C21-H46", "length_angstrom": 1.090}
{"bond": "C22-H47", "length_angstrom": 1.095}
{"bond": "C22-H48", "length_angstrom": 1.092}

{"angle": "C1-N2-C3", "value_degrees": 114.4}
{"angle": "C1-N2-C4", "value_degrees": 116.8}
{"angle": "C3-N2-C4", "value_degrees": 117.1}
{"angle": "N2-C4-C5", "value_degrees": 121.0}
{"angle": "N2-C4-C18", "value_degrees": 121.9}
{"angle": "C5-C4-C18", "value_degrees": 117.1}
{"angle": "C4-C5-C6", "value_degrees": 122.1}
{"angle": "C5-C6-C7", "value_degrees": 117.8}
{"angle": "C5-C6-C16", "value_degrees": 120.2}
{"angle": "C7-C6-C16", "value_degrees": 122.0}
{"angle": "C6-C7-C8", "value_degrees": 113.6}
{"angle": "C7-C8-C9", "value_degrees": 114.0}
{"angle": "C8-C9-C10", "value_degrees": 114.4}
{"angle": "C9-C10-C11", "value_degrees": 120.9}

CN(C)c1cc(CCO)c(C=O)cc1O

{"bond": "C1-N2", "length_angstrom": 1.454}
{"bond": "N2-C3", "length_angstrom": 1.465}
{"bond": "N2-C4", "length_angstrom": 1.422}
{"bond": "C4:C5", "length_angstrom": 1.391}
{"bond": "C5:C6", "length_angstrom": 1.394}
{"bond": "C6-C7", "length_angstrom": 1.505}
{"bond": "C7-C8", "length_angstrom": 1.527}
{"bond": "C8-O9", "length_angstrom": 1.410}
{"bond": "C6:C10", "length_angstrom": 1.405}
{"bond": "C10-C11", "length_angstrom": 1.474}
{"bond": "C11=O12", "length_angstrom": 1.215}
{"bond": "C10:C13", "length_angstrom": 1.400}
{"bond": "C13:C14", "length_angstrom": 1.380}
{"bond": "C14-O15", "length_angstrom": 1.356}
{"bond": "C14:C4", "length_angstrom": 1.401}
{"bond": "C1-H16", "length_angstrom": 1.089}
{"bond": "C1-H17", "length_angstrom": 1.097}
{"bond": "C1-H18", "length_angstrom": 1.087}
{"bond": "C3-H19", "length_angstrom": 1.088}
{"bond": "C3-H20", "length_angstrom": 1.089}
{"bond": "C3-H21", "length_angstrom": 1.096}
{"bond": "C5-H22", "length_angstrom": 1.082}
{"bond": "C7-H23", "length_angstrom": 1.088}
{"bond": "C7-H24", "length_angstrom": 1.092}
{"bond": "C8-H25", "length_angstrom": 1.095}
{"bond": "C8-H26", "length_angstrom": 1.091}
{"bond": "O9-H27", "length_angstrom": 0.963}
{"bond": "C11-H28", "length_angstrom": 1.104}
{"bond": "C13-H29", "length_angstrom": 1.082}
{"bond": "O15-H30", "length_angstrom": 0.968}

{"angle": "C1-N2-C3", "value_degrees": 110.8}
{"angle": "C1-N2-C4", "value_degrees": 114.9}
{"angle": "C3-N2-C4", "value_degrees": 111.7}
{"angle": "N2-C4-C5", "value_degrees": 124.8}
{"angle": "N2-C4-C14", "value_degrees": 116.1}
{"angle": "C5-C4-C14", "value_degrees": 119.1}
{"angle": "C4-C5-C6", "value_degrees": 122.3}
{"angle": "C5-C6-C7", "value_degrees": 118.3}
{"angle": "C5-C6-C10", "value_degrees": 117.6}
{"angle": "C7-C6-C10", "value_degrees": 124.1}
{"angle": "C6-C7-C8", "value_degrees": 113.0}
{"angle": "C7-C8-O9", "value_degrees": 113.3}
{"angle": "C6-C10-C11", "value_degrees": 124.8}
{"angle": "C6-C10-C13", "value_degrees": 120.5}

CN(C)c1cc(CCSc2ncncc2CO)ccn1

{"bond": "C1-N2", "length_angstrom": 1.446}
{"bond": "N2-C3", "length_angstrom": 1.451}
{"bond": "N2-C4", "length_angstrom": 1.376}
{"bond": "C4:C5", "length_angstrom": 1.409}
{"bond": "C5:C6", "length_angstrom": 1.385}
{"bond": "C6-C7", "length_angstrom": 1.504}
{"bond": "C7-C8", "length_angstrom": 1.527}
{"bond": "C8-S9", "length_angstrom": 1.804}
{"bond": "S9-C10", "length_angstrom": 1.757}
{"bond": "C10:N11", "length_angstrom": 1.330}
{"bond": "N11:C12", "length_angstrom": 1.338}
{"bond": "C12:N13", "length_angstrom": 1.325}
{"bond": "N13:C14", "length_angstrom": 1.340}
{"bond": "C14:C15", "length_angstrom": 1.382}
{"bond": "C15-C16", "length_angstrom": 1.502}
{"bond": "C16-O17", "length_angstrom": 1.418}
{"bond": "C6:C18", "length_angstrom": 1.394}
{"bond": "C18:C19", "length_angstrom": 1.386}
{"bond": "C19:N20", "length_angstrom": 1.333}
{"bond": "N20:C4", "length_angstrom": 1.341}
{"bond": "C15:C10", "length_angstrom": 1.404}
{"bond": "C1-H21", "length_angstrom": 1.086}
{"bond": "C1-H22", "length_angstrom": 1.089}
{"bond": "C1-H23", "length_angstrom": 1.096}
{"bond": "C3-H24", "length_angstrom": 1.087}
{"bond": "C3-H25", "length_angstrom": 1.095}
{"bond": "C3-H26", "length_angstrom": 1.083}
{"bond": "C5-H27", "length_angstrom": 1.080}
{"bond": "C7-H28", "length_angstrom": 1.090}
{"bond": "C7-H29", "length_angstrom": 1.089}
{"bond": "C8-H30", "length_angstrom": 1.090}
{"bond": "C8-H31", "length_angstrom": 1.087}
{"bond": "C12-H32", "length_angstrom": 1.082}
{"bond": "C14-H33", "length_angstrom": 1.084}
{"bond": "C16-H34", "length_angstrom": 1.088}
{"bond": "C16-H35", "length_angstrom": 1.094}
{"bond": "O17-H36", "length_angstrom": 0.961}
{"bond": "C18-H37", "length_angstrom": 1.081}
{"bond": "C19-H38", "length_angstrom": 1.083}

{"angle": "C1-N2-C3", "value_degrees": 116.1}
{"angle": "C1-N2-C4", "value_degrees": 118.5}
{"angle": "C3-N2-C4", "value_degrees": 118.2}
{"angle": "N2-C4-C5", "value_degrees": 121.4}
{"angle": "N2-C4-N20", "value_degrees": 116.8}
{"angle": "C5-C4-N20", "value_degrees": 121.8}
{"angle": "C4-C5-C6", "value_degrees": 119.3}
{"angle": "C5-C6-C7", "value_degrees": 119.6}
{"angle": "C5-C6-C18", "value_degrees": 118.6}
{"angle": "C7-C6-C18", "value_degrees": 121.8}
{"angle": "C6-C7-C8", "value_degrees": 110.3}
{"angle": "C7-C8-S9", "value_degrees": 113.1}
{"angle": "C8-S9-C10", "value_degrees": 101.3}
{"angle": "S9-C10-N11", "value_degrees": 119.6}